**Reaction enthalpies from bond strengths (calculated, isolated molecules, 298.15 K, bond dissociation enthalpies in kcal/mol, ±0.6 kcal/mol)**

CN(C)c1cccc2cc(C3CC3)[nH]c12 + water, O -> Oc1cccc2cc(C3CC3)[nH]c12 + dimethylamine, CNC; broken C-N in CN(C)c1cccc2cc(C3CC3)[nH]c12 95.2, O-H in water, O 118.6; formed C-O in Oc1cccc2cc(C3CC3)[nH]c12 111.9, N-H in dimethylamine, CNC 93.8; ΔH 213.8 - 205.7 = 8.1 kcal/mol

CN(C)c1cccc2cc(CN)[nH]c12 + hydrogen chloride, Cl -> CN(C)c1cccc2cc(CCl)[nH]c12 + ammonia, N; broken C-N in CN(C)c1cccc2cc(CN)[nH]c12 71.8, Cl-H in hydrogen chloride, Cl 103.0; formed C-Cl in CN(C)c1cccc2cc(CCl)[nH]c12 68.8, N-H in ammonia, N 107.2; ΔH 174.8 - 176.0 = -1.2 kcal/mol

CN(C)c1cccc2cc([N+](=O)[O-])[nH]c12 + chlorine, ClCl -> CN(CCl)c1cccc2cc([N+](=O)[O-])[nH]c12 + hydrogen chloride, Cl; broken C-H in CN(C)c1cccc2cc([N+](=O)[O-])[nH]c12 92.3, Cl-Cl in chlorine, ClCl 57.8; formed C-Cl in CN(CCl)c1cccc2cc([N+](=O)[O-])[nH]c12 79.6, H-Cl in hydrogen chloride, Cl 103.0; ΔH 150.1 - 182.6 = -32.5 kcal/mol